# Conformers of NCCNC(=O)NCN, computed (gas phase, atoms numbered as in the SMILES, hydrogens last, machine-learned potential, ±0.1 kcal/mol)

conformer,shape,relative energy (kcal/mol)
1,H10-N1-C2-C3 48°; N1-C2-C3-N4 58°; C2-C3-N4-C5 -93°; C3-N4-C5-O6 -7°; N4-C5-N7-C8 25°; hydrogen bond N4-H···N9 2.10 Å,0.00
2,H10-N1-C2-C3 78°; N1-C2-C3-N4 58°; C2-C3-N4-C5 87°; C3-N4-C5-O6 16°; N4-C5-N7-C8 -22°,0.40
3,H10-N1-C2-C3 -72°; N1-C2-C3-N4 -57°; C2-C3-N4-C5 -177°; C3-N4-C5-O6 12°; N4-C5-N7-C8 -168°,1.17
4,H10-N1-C2-C3 -77°; N1-C2-C3-N4 -59°; C2-C3-N4-C5 -89°; C3-N4-C5-O6 -16°; N4-C5-N7-C8 169°,1.24
5,H10-N1-C2-C3 65°; N1-C2-C3-N4 -61°; C2-C3-N4-C5 -159°; C3-N4-C5-O6 9°; N4-C5-N7-C8 -24°; hydrogen bond N4-H···N9 2.10 Å,1.27